Conformers of COc1ccc(C2=C[C@@H]2c2ccco2)cc1, calculated (isolated molecules, atoms numbered as in the SMILES, hydrogens last, ±0.4 kJ/mol)

conformer: shape | ΔE (kJ/mol)
1: C1-O2-C3-C4 0°; C5-C6-C7-C8 173°; C8-C9-C10-C11 -24° | 0.00
2: C1-O2-C3-C4 -1°; C5-C6-C7-C8 176°; C8-C9-C10-C11 -20° | 0.09
3: C1-O2-C3-C4 0°; C5-C6-C7-C8 177°; C8-C9-C10-C11 -15° | 0.16
4: C1-O2-C3-C4 180°; C5-C6-C7-C8 173°; C8-C9-C10-C11 -25° | 0.87